A molecule relaxed and distorted, calculated positions (bohr). Atoms in the order of the SMILES, hydrogens last

CSC#CCc1ccc([N+](=O)[O-])cc1

0.1697 hartree higher:
23
positions
C 1.707 -7.981 -5.064
S 1.942 -4.730 -6.661
C 2.626 -2.817 -4.209
C 3.110 -1.442 -2.682
C 3.370 0.555 -0.625
C 1.267 1.583 0.772
C 1.522 3.020 2.664
C -0.456 4.321 4.180
C -3.020 3.402 3.200
N -5.275 4.569 4.537
O -7.332 4.102 3.861
O -5.124 6.046 6.356
C -3.354 2.179 1.143
C -1.285 0.918 -0.104
H 0.068 -7.763 -3.773
H 1.312 -9.085 -6.375
H 3.417 -7.988 -4.089
H 4.453 1.967 -1.358
H 4.696 -0.309 0.832
H 3.140 3.616 3.382
H -0.341 5.354 5.698
H -5.375 1.554 0.331
H -1.463 -0.183 -1.732

Relaxed:
23
positions
C 1.729 -7.784 -5.021
S 1.911 -4.820 -6.713
C 2.515 -2.840 -4.300
C 2.957 -1.344 -2.624
C 3.457 0.466 -0.607
C 1.133 1.510 0.695
C 1.463 3.141 2.744
C -0.594 4.160 4.001
C -2.999 3.516 3.174
N -5.194 4.575 4.497
O -7.291 3.994 3.726
O -4.791 5.971 6.292
C -3.392 1.913 1.147
C -1.303 0.911 -0.091
H 0.221 -7.715 -3.631
H 1.308 -9.218 -6.430
H 3.524 -8.199 -4.121
H 4.547 2.037 -1.387
H 4.673 -0.421 0.806
H 3.354 3.618 3.362
H -0.373 5.418 5.588
H -5.295 1.465 0.568
H -1.564 -0.351 -1.676